## Calculated tautomers (gas phase, 298.15 K, machine-learned potential, ±1 kJ/mol)

tautomer A: tautomer B, ΔH (A to B) (kJ/mol), ΔG (A to B) (kJ/mol)
- O=CCP: OC=CP, 27.6, 29.6
- C=CCCC=S: C=CCC=CS, -6.2, -4.2